Vibrations (calculated, gas phase, harmonic):

CSCNC(=O)c1cccc(C#N)c1, C10H10N2OS:

Vibrational wavenumbers, cm⁻¹: 26, 39, 71, 83, 103, 135, 167, 180, 183, 242, 309, 330, 383, 396, 420, 461, 503, 523, 564, 590, 672, 696, 711, 750, 758, 783, 832, 869, 923, 951, 959, 979, 1014, 1015, 1032, 1062, 1111, 1151, 1187, 1220, 1263, 1300, 1312, 1341, 1347, 1366, 1452, 1464, 1474, 1486, 1513, 1550, 1630, 1650, 1737, 2283, 3051, 3082, 3142, 3151, 3154, 3198, 3200, 3212, 3219, 3632
Zero-point energy: 482.0 kJ/mol
Entropy at 298.15 K (vibrations below 60 cm^-1 counted as 60): 494.7 J/(mol K)
Rotational constants (GHz): 1.163, 0.293, 0.256

C=Cc1cc(-c2ccccc2)on1, C11H9NO:

Vibrational wavenumbers, cm⁻¹: 21, 84, 101, 103, 208, 211, 329, 335, 404, 431, 494, 504, 586, 625, 649, 680, 700, 717, 756, 776, 810, 858, 937, 938, 963, 965, 991, 1009, 1015, 1017, 1018, 1039, 1048, 1080, 1102, 1175, 1203, 1216, 1296, 1314, 1332, 1363, 1426, 1474, 1488, 1507, 1535, 1617, 1639, 1663, 1694, 3156, 3184, 3189, 3191, 3200, 3209, 3215, 3250, 3278
Zero-point energy: 450.5 kJ/mol
Entropy at 298.15 K (vibrations below 60 cm^-1 counted as 60): 426.0 J/(mol K)
Rotational constants (GHz): 2.586, 0.408, 0.352

O[C@@H](Cl)Br, CH2BrClO:

Vibrational wavenumbers, cm⁻¹: 226, 279, 398, 452, 624, 739, 1140, 1210, 1265, 1421, 3188, 3798
Zero-point energy: 88.2 kJ/mol
Entropy at 298.15 K (vibrations below 60 cm^-1 counted as 60): 309.6 J/(mol K)
Rotational constants (GHz): 6.363, 2.049, 1.609

CN(C)c1cc(Cl)nnn1, C5H7ClN4:

Vibrational wavenumbers, cm⁻¹: 57, 77, 112, 122, 183, 204, 232, 323, 378, 433, 453, 522, 556, 645, 752, 782, 851, 855, 985, 1019, 1052, 1094, 1118, 1137, 1164, 1198, 1271, 1292, 1372, 1449, 1453, 1487, 1499, 1504, 1515, 1531, 1563, 1627, 3017, 3033, 3090, 3120, 3154, 3174, 3243
Zero-point energy: 333.2 kJ/mol
Entropy at 298.15 K (vibrations below 60 cm^-1 counted as 60): 415.4 J/(mol K)
Rotational constants (GHz): 2.389, 0.723, 0.559

C=C[C@@H](CCl)S/C=C\F, C6H8ClFS:

Vibrational wavenumbers, cm⁻¹: 30, 75, 90, 122, 153, 188, 207, 266, 305, 363, 464, 522, 624, 655, 744, 752, 785, 837, 851, 898, 942, 991, 1022, 1033, 1056, 1143, 1201, 1224, 1241, 1301, 1333, 1367, 1374, 1455, 1496, 1681, 1688, 3064, 3097, 3155, 3164, 3171, 3183, 3232, 3245
Zero-point energy: 333.7 kJ/mol
Entropy at 298.15 K (vibrations below 60 cm^-1 counted as 60): 428.0 J/(mol K)
Rotational constants (GHz): 1.986, 0.572, 0.526

O=C(OCC(F)(F)F)[C@@H](O)c1ccccc1, C10H9F3O3:

Vibrational wavenumbers, cm⁻¹: 15, 29, 33, 62, 75, 107, 169, 206, 230, 238, 299, 336, 362, 378, 410, 414, 478, 516, 540, 570, 615, 626, 644, 696, 711, 746, 802, 860, 870, 876, 938, 975, 983, 991, 1009, 1019, 1048, 1070, 1096, 1145, 1174, 1196, 1205, 1213, 1217, 1242, 1290, 1311, 1321, 1332, 1346, 1371, 1439, 1463, 1488, 1500, 1532, 1637, 1652, 1795, 3047, 3092, 3154, 3178, 3186, 3196, 3206, 3213, 3752
Zero-point energy: 478.1 kJ/mol
Entropy at 298.15 K (vibrations below 60 cm^-1 counted as 60): 508.8 J/(mol K)
Rotational constants (GHz): 0.805, 0.317, 0.255